Effects of one substituent, calculated (isolated molecules, 298.15 K, ±0.03 eV):

Bond dissociation enthalpy:

| substituent | molecule | product | bond dissociation enthalpy (eV) |
| --- | --- | --- | --- |
| mercapto | Sc1cscc1Cc1ccccc1 | Sc1cs[c]c1Cc1ccccc1 + [H] | 5.088 |
| aminomethyl | NCc1cscc1Cc1ccccc1 | NCc1cs[c]c1Cc1ccccc1 + [H] | 5.093 |
| phenyl | c1ccc(Cc2cscc2-c2ccccc2)cc1 | [c]1scc(-c2ccccc2)c1Cc1ccccc1 + [H] | 5.094 |
| hydroxy | Oc1cscc1Cc1ccccc1 | Oc1cs[c]c1Cc1ccccc1 + [H] | 5.094 |
| ethyl | CCc1cscc1Cc1ccccc1 | CCc1cs[c]c1Cc1ccccc1 + [H] | 5.095 |
| isopropyl | CC(C)c1cscc1Cc1ccccc1 | CC(C)c1cs[c]c1Cc1ccccc1 + [H] | 5.096 |
| methyl | Cc1cscc1Cc1ccccc1 | Cc1cs[c]c1Cc1ccccc1 + [H] | 5.097 |
| amino | Nc1cscc1Cc1ccccc1 | Nc1cs[c]c1Cc1ccccc1 + [H] | 5.099 |
| bromo | Brc1cscc1Cc1ccccc1 | Brc1cs[c]c1Cc1ccccc1 + [H] | 5.104 |
| dimethylamino | CN(C)c1cscc1Cc1ccccc1 | CN(C)c1cs[c]c1Cc1ccccc1 + [H] | 5.107 |
| H | c1ccc(Cc2ccsc2)cc1 | [c]1sccc1Cc1ccccc1 + [H] | 5.111 |
| methoxy | COc1cscc1Cc1ccccc1 | COc1cs[c]c1Cc1ccccc1 + [H] | 5.125 |
| chloro | Clc1cscc1Cc1ccccc1 | Clc1cs[c]c1Cc1ccccc1 + [H] | 5.133 |
| formyl | O=Cc1cscc1Cc1ccccc1 | O=Cc1cs[c]c1Cc1ccccc1 + [H] | 5.135 |
| methoxycarbonyl | COC(=O)c1cscc1Cc1ccccc1 | COC(=O)c1cs[c]c1Cc1ccccc1 + [H] | 5.139 |
| ethynyl | C#Cc1cscc1Cc1ccccc1 | C#Cc1cs[c]c1Cc1ccccc1 + [H] | 5.139 |
| fluoro | Fc1cscc1Cc1ccccc1 | Fc1cs[c]c1Cc1ccccc1 + [H] | 5.142 |
| nitro | O=[N+]([O-])c1cscc1Cc1ccccc1 | O=[N+]([O-])c1cs[c]c1Cc1ccccc1 + [H] | 5.148 |
| carboxy | O=C(O)c1cscc1Cc1ccccc1 | O=C(O)c1cs[c]c1Cc1ccccc1 + [H] | 5.149 |
| trifluoromethyl | FC(F)(F)c1cscc1Cc1ccccc1 | FC(F)(F)c1cs[c]c1Cc1ccccc1 + [H] | 5.154 |

Exchange of bromine for amino with N:

| substituent | molecule | product | reaction enthalpy (eV) |
| --- | --- | --- | --- |
| fluoro | O=[N+]([O-])CC(F)Br | NC(F)C[N+](=O)[O-] + Br | -0.302 |
| trifluoromethoxy | O=[N+]([O-])CC(Br)OC(F)(F)F | NC(C[N+](=O)[O-])OC(F)(F)F + Br | -0.260 |
| acetoxy | CC(=O)OC(Br)C[N+](=O)[O-] | CC(=O)OC(N)C[N+](=O)[O-] + Br | -0.172 |
| cyano | N#CC(Br)C[N+](=O)[O-] | N#CC(N)C[N+](=O)[O-] + Br | -0.071 |
| hydroxy | O=[N+]([O-])CC(O)Br | NC(O)C[N+](=O)[O-] + Br | -0.061 |
| 2-thienyl | O=[N+]([O-])CC(Br)c1cccs1 | NC(C[N+](=O)[O-])c1cccs1 + Br | 0.067 |
| H | O=[N+]([O-])CCBr | NCC[N+](=O)[O-] + Br | 0.108 |